# Bond dissociation enthalpy by substituent (calculated, gas phase, 298.15 K, from a machine-learned potential, ±0.5 kcal/mol)

substituent,molecule,product,bond dissociation enthalpy (kcal/mol)
cyanomethyl,N#CCc1ccc(C(N)=O)cc1,N#CCc1c[c]c(C(N)=O)cc1 + [H],110.2
aminomethyl,NCc1ccc(C(N)=O)cc1,NCc1c[c]c(C(N)=O)cc1 + [H],110.4
benzyl,NC(=O)c1ccc(Cc2ccccc2)cc1,NC(=O)c1[c]cc(Cc2ccccc2)cc1 + [H],110.6
diazomethyl,[N-]=[N+]=Cc1ccc(C(N)=O)cc1,[N-]=[N+]=Cc1c[c]c(C(N)=O)cc1 + [H],110.8
phosphonooxy,NC(=O)c1ccc(OP(=O)(O)O)cc1,NC(=O)c1[c]cc(OP(=O)(O)O)cc1 + [H],110.9
methylsulfonyloxy,CS(=O)(=O)Oc1ccc(C(N)=O)cc1,CS(=O)(=O)Oc1c[c]c(C(N)=O)cc1 + [H],111.1
carboxy,NC(=O)c1ccc(C(=O)O)cc1,NC(=O)c1[c]cc(C(=O)O)cc1 + [H],111.2
trifluoromethyl,NC(=O)c1ccc(C(F)(F)F)cc1,NC(=O)c1[c]cc(C(F)(F)F)cc1 + [H],111.4
cyano,N#Cc1ccc(C(N)=O)cc1,N#Cc1c[c]c(C(N)=O)cc1 + [H],111.5
methyl,Cc1ccc(C(N)=O)cc1,Cc1c[c]c(C(N)=O)cc1 + [H],114.8
4-nitrophenyl,NC(=O)c1ccc(-c2ccc([N+](=O)[O-])cc2)cc1,NC(=O)c1[c]cc(-c2ccc([N+](=O)[O-])cc2)cc1 + [H],115.2
formyl,NC(=O)c1ccc(C=O)cc1,NC(=O)c1[c]cc(C=O)cc1 + [H],115.4